# Calculated bond dissociation enthalpies (gas phase, 298.15 K, machine-learned potential, ±1.9 kJ/mol)

## O=c1ccoc(F)c1

| bond | radicals formed | bond dissociation enthalpy (kJ/mol) |
| --- | --- | --- |
| C-H | O=c1c[c]oc(F)c1 + hydrogen atom ([H]) | 480 |
| C-H | O=c1[c]coc(F)c1 + hydrogen atom ([H]) | 490 |
| C-H | O=c1[c]c(F)occ1 + hydrogen atom ([H]) | 497 |
| C-F | O=c1c[c]occ1 + fluorine atom ([F]) | 536 |

## C=CCC(N)CCl

| bond | radicals formed | bond dissociation enthalpy (kJ/mol) |
| --- | --- | --- |
| C-C | allyl radical ([CH2]C=C) + N[CH]CCl | 279 |
| C-C | C=CC[CH]N + [CH2]Cl | 346 |
| C-H | C=C[CH]C(N)CCl + hydrogen atom ([H]) | 361 |
| C-N | C=CC[CH]CCl + amino radical ([NH2]) | 362 |
| C-Cl | [CH2]C(N)CC=C + chlorine atom ([Cl]) | 364 |
| C-H | C=CC[C](N)CCl + hydrogen atom ([H]) | 375 |
| C-H | C=CCC(N)[CH]Cl + hydrogen atom ([H]) | 412 |
| C-C | vinyl radical ([CH]=C) + [CH2]C(N)CCl | 424 |
| N-H | C=CCC([NH])CCl + hydrogen atom ([H]) | 424 |
| C-H | C=[C]CC(N)CCl + hydrogen atom ([H]) | 452 |
| C-H | [CH]=CCC(N)CCl + hydrogen atom ([H]) | 466 |